**Tautomeric equilibria (calculated, gas phase, 298.15 K, ±0.5 kcal/mol)**

tautomer A,tautomer B,ΔH (A to B) (kcal/mol),ΔG (A to B) (kcal/mol)
OC1=CCC(F)CC1,O=C1CCC(F)CC1,-9.6,-9.6
CSc1cc(C(F)(F)F)nc(C(=N)O)n1,CSc1cc(C(F)(F)F)nc(C(N)=O)n1,-12.2,-12.6
COC1C=C(O)N(C#N)CC1,COC1CCN(C#N)C(=O)C1,-18.2,-18.1
OCC(O)=Cc1ccc(Cl)cc1,O=C(CO)Cc1ccc(Cl)cc1,-7.7,-8.1
OC=C(O)Cc1ccc(Cl)cc1,O=C(CO)Cc1ccc(Cl)cc1,-8.5,-8.6
O=CC(O)Cc1ccc(Cl)cc1,O=C(CO)Cc1ccc(Cl)cc1,-3.0,-3.5